**Effects of one substituent (calculated, gas phase, 298.15 K, machine-learned potential, ±2 kJ/mol)**

**Bond dissociation enthalpy**

substituent	molecule	product	bond dissociation enthalpy (kJ/mol)
carbamoyl	CS(=O)(=O)Oc1ccc(C(N)=O)cc1	CS(=O)(=O)Oc1c[c]c(C(N)=O)cc1 + [H]	465
isopropyl	CC(C)c1ccc(OS(C)(=O)=O)cc1	CC(C)c1[c]cc(OS(C)(=O)=O)cc1 + [H]	470
formyl	CS(=O)(=O)Oc1ccc(C=O)cc1	CS(=O)(=O)Oc1c[c]c(C=O)cc1 + [H]	476
carboxy	CS(=O)(=O)Oc1ccc(C(=O)O)cc1	CS(=O)(=O)Oc1c[c]c(C(=O)O)cc1 + [H]	479
bromo	CS(=O)(=O)Oc1ccc(Br)cc1	CS(=O)(=O)Oc1c[c]c(Br)cc1 + [H]	479

substituent	molecule	product	bond dissociation enthalpy (kJ/mol)
carboxy	CC(=O)Oc1cncc(C(=O)O)c1	CC(=O)Oc1[c]ncc(C(=O)O)c1 + [H]	452
cyclopropyl	CC(=O)Oc1cncc(C2CC2)c1	CC(=O)Oc1[c]ncc(C2CC2)c1 + [H]	452
methyl	CC(=O)Oc1cncc(C)c1	CC(=O)Oc1[c]ncc(C)c1 + [H]	453
chloro	CC(=O)Oc1cncc(Cl)c1	CC(=O)Oc1[c]ncc(Cl)c1 + [H]	456
dimethylamino	CC(=O)Oc1cncc(N(C)C)c1	CC(=O)Oc1[c]ncc(N(C)C)c1 + [H]	456

**Deprotonation enthalpy**

substituent	molecule	product	deprotonation enthalpy (kJ/mol)
nitro	O=C(CCF)OC(=O)C[N+](=O)[O-]	O=C([CH-]CF)OC(=O)C[N+](=O)[O-]	1386
carbamoyl	NC(=O)CC(=O)OC(=O)CCF	NC(=O)CC(=O)OC(=O)[CH-]CF	1406
hydroxymethyl	O=C(CCO)OC(=O)CCF	O=C([CH-]CF)OC(=O)CCO	1421
H	CC(=O)OC(=O)CCF	CC(=O)OC(=O)[CH-]CF	1436
methyl	CCC(=O)OC(=O)CCF	CCC(=O)OC(=O)[CH-]CF	1438